Reaction enthalpies from bond strengths, computed (gas phase, 298.15 K, bond dissociation enthalpies in kcal/mol, ±0.5 kcal/mol):

NCCC=NCBr + chloromethane, CCl -> CCC=NCBr + NCCl
Broken: C-C in NCCC=NCBr 71.4, C-Cl in chloromethane, CCl 83.6
Formed: C-C in CCC=NCBr 78.7, C-Cl in NCCl 81.9
ΔH = 155.0 - 160.6 = -5.6 kcal/mol